Computed bonds broken and formed (gas phase, 298.15 K, bond dissociation enthalpies in kJ/mol, machine-learned potential, ±2 kJ/mol)

Clc1coc(Cl)n1 + hydrogen ([H][H]) → Clc1cocn1 + hydrogen chloride (Cl)
Broken: C-Cl in Clc1coc(Cl)n1 417, H-H in hydrogen ([H][H]) 435
Formed: C-H in Clc1cocn1 500, Cl-H in hydrogen chloride (Cl) 431
ΔH = 852 - 931 = -79 kJ/mol

CN(CN)C(=O)CCN + chloromethane (CCl) → CCN(C)C(=O)CCN + NCl
Broken: C-N in CN(CN)C(=O)CCN 337, C-Cl in chloromethane (CCl) 350
Formed: C-C in CCN(C)C(=O)CCN 342, N-Cl in NCl 256
ΔH = 687 - 598 = 89 kJ/mol